Geometry, calculated (isolated molecules, Å, at the energy minimum)

**CS(=O)(=O)/C=N\CC(N)=O, C4H8N2O3S**

Rotational constants (GHz): 2.116, 0.867, 0.793

18
CS(=O)(=O)/C=N\CC(N)=O C4H8N2O3S
C -1.03 1.03 -1.92
S 0.60 0.48 -1.55
O 0.57 -0.92 -1.26
O 1.49 0.99 -2.55
C 1.03 1.40 -0.05
N 1.19 0.98 1.13
C 0.91 -0.39 1.52
C -0.56 -0.75 1.37
N -0.85 -2.02 1.76
O -1.41 0.03 1.00
H -1.29 0.53 -2.86
H -1.01 2.11 -2.07
H -1.69 0.74 -1.11
H 1.25 2.44 -0.28
H 1.49 -1.10 0.93
H 1.18 -0.49 2.56
H -1.77 -2.36 1.56
H -0.11 -2.70 1.83

**CS(=O)(=O)/C=N/CC1CCC1, C7H13NO2S**

Rotational constants (GHz): 2.473, 0.400, 0.383

24
CS(=O)(=O)/C=N/CC1CCC1 C7H13NO2S
C 1.69 3.17 -0.04
S 2.16 2.12 -1.37
O 3.37 1.43 -1.03
O 2.09 2.86 -2.60
C 0.88 0.89 -1.43
N -0.13 0.99 -0.68
C -1.12 -0.08 -0.76
C -1.21 -0.79 0.58
C -2.10 -2.04 0.67
C -1.03 -2.67 1.59
C -0.01 -1.66 1.02
H 1.68 2.59 0.88
H 0.72 3.61 -0.25
H 2.47 3.93 -0.00
H 1.08 0.10 -2.15
H -0.88 -0.80 -1.55
H -2.08 0.38 -0.99
H -1.46 -0.07 1.36
H -2.15 -2.56 -0.29
H -3.11 -1.92 1.06
H -1.25 -2.47 2.64
H -0.82 -3.73 1.47
H 0.51 -2.07 0.16
H 0.71 -1.22 1.70

**CS(=O)(=O)/C=N/CCc1ccccc1, C10H13NO2S**

Rotational constants (GHz): 1.028, 0.411, 0.341

27
CS(=O)(=O)/C=N/CCc1ccccc1 C10H13NO2S
C 3.65 0.72 -0.44
S 2.78 -0.73 0.04
O 2.47 -0.64 1.44
O 3.47 -1.89 -0.46
C 1.24 -0.63 -0.84
N 0.95 0.42 -1.48
C -0.37 0.46 -2.11
C -1.34 1.24 -1.21
C -1.63 0.49 0.06
C -0.86 0.69 1.21
C -1.08 -0.07 2.36
C -2.08 -1.04 2.37
C -2.85 -1.24 1.24
C -2.63 -0.49 0.09
H 3.82 0.69 -1.52
H 3.07 1.59 -0.16
H 4.59 0.67 0.10
H 0.63 -1.53 -0.74
H -0.76 -0.54 -2.29
H -0.26 0.98 -3.06
H -0.90 2.21 -0.98
H -2.26 1.40 -1.77
H -0.08 1.44 1.20
H -0.46 0.09 3.23
H -2.24 -1.63 3.26
H -3.63 -1.99 1.24
H -3.24 -0.65 -0.79